Tautomers (calculated, gas phase, 298.15 K, ±2 kJ/mol)

tautomer A: tautomer B | ΔH (A to B) (kJ/mol) | ΔG (A to B) (kJ/mol)
- C=CC=C(SC)C(=O)C1CO1: C=CC=C(SC)C(O)=C1CO1 | 76.9 | 76.1
- C=CC=C(SC)C(=O)OC(C)=O: C=CC=C(SC)C(=O)OC(=C)O | 85.9 | 87.2
- C=CC=C([SiH3])C(=O)c1ccc(C)cc1: C=CC=C([SiH3])C(=O)C1C=CC(=C)C=C1 | 125.2 | 129.0
- C=CC=C([SiH3])C(=O)c1ccc(C)cc1: C=CC=C([SiH3])C(O)=c1ccc(=C)cc1 | 119.5 | 122.1